## Electron affinities of radicals, computed (isolated molecules, 298.15 K, ±0.6 kcal/mol)

radical: anion; electron affinity (kcal/mol)
CC(C)C([NH])C(=O)OCO: CC(C)C([NH-])C(=O)OCO; 34.1
CC(C)[C](N)C(=O)OCO: CC(C)[C-](N)C(=O)OCO; 35.1
[O]Cc1ccc2cccc(C(=O)O)c2c1: O=C(O)c1cccc2ccc(C[O-])cc12; 53.0
[O]C(=O)c1cccc2ccc(CO)cc12: O=C([O-])c1cccc2ccc(CO)cc12; 86.8